Conformers (computed, isolated molecules, atoms numbered as in the SMILES, hydrogens last, ±0.4 kJ/mol):

C#CC[C@@H](O)CP(=O)(O)O:

conformer  shape                                                                                                                           ΔE (kJ/mol)
1          C2-C3-C4-O5 55°; C3-C4-O5-H15 -47°; C3-C4-C6-P7 -69°; C4-C6-P7-O8 62°; C6-P7-O9-H18 45°; hydrogen bond O9-H···O5 1.90 Å         0.00
2          C2-C3-C4-O5 57°; C3-C4-O5-H15 -55°; C3-C4-C6-P7 -178°; C4-C6-P7-O8 -173°; C6-P7-O9-H18 -146°; hydrogen bond O10-H···O5 1.87 Å   2.67
3          C2-C3-C4-O5 -58°; C3-C4-O5-H15 46°; C3-C4-C6-P7 178°; C4-C6-P7-O8 -179°; C6-P7-O9-H18 -141°; hydrogen bond O10-H···O5 1.85 Å    5.06
4          C2-C3-C4-O5 -68°; C3-C4-O5-H15 174°; C3-C4-C6-P7 175°; C4-C6-P7-O8 43°; C6-P7-O9-H18 -109°; hydrogen bond O5-H···O8 2.00 Å      7.70
5          C2-C3-C4-O5 176°; C3-C4-O5-H15 -69°; C3-C4-C6-P7 -180°; C4-C6-P7-O8 -172°; C6-P7-O9-H18 -139°; hydrogen bond O10-H···O5 1.89 Å  10.08

C1C[C@@H]2SCC[C@@H]2S1:

conformer  shape                    ΔE (kJ/mol)
1          differs in other angles  0.00
2          differs in other angles  7.95
3          differs in other angles  10.34

C1CC[C@@H]2CCCSCC[C@@H]2CC1:

conformer  shape                    ΔE (kJ/mol)
1          differs in other angles  0.00
2          differs in other angles  0.75
3          differs in other angles  7.67
4          differs in other angles  10.63
5          differs in other angles  13.43

C1CC[C@@H]2CCCSCC[C@H]2CC1:

conformer  shape                    ΔE (kJ/mol)
1          differs in other angles  0.00
2          differs in other angles  9.51
3          differs in other angles  12.20
4          differs in other angles  13.41
5          differs in other angles  18.75